Calculated isomers (gas phase, 298.15 K)

**C9H14O2S (±0.5 kcal/mol)**

| isomer | ΔH relative to the lowest isomer listed (kcal/mol) |
| --- | --- |
| C=C[C@H](OC(=O)CC(=C)C)SC | 0.0 |
| C=C[C@H](S)C[C@H](C=C)C(=O)OC | 2.7 |
| C=C[C@H](OC(=O)CS)C1CCC1 | 6.1 |

**C9H6ClF3 (±0.2 kcal/mol)**

| isomer | ΔH relative to the lowest isomer listed (kcal/mol) |
| --- | --- |
| FC(F)(F)/C=C/c1ccc(Cl)cc1 | 0.0 |
| FC(F)(F)/C=C\c1ccc(Cl)cc1 | 4.0 |

**C8H11NO3 (±0.2 kcal/mol)**

| isomer | ΔH relative to the lowest isomer listed (kcal/mol) |
| --- | --- |
| C=C[C@H]1C(=O)NC(=O)[C@@H]1COC | 0.0 |
| C=C[C@H]1C(=O)NC(=O)[C@H]1COC | 1.1 |

**C13H16FNO (±0.3 kcal/mol)**

| isomer | ΔH relative to the lowest isomer listed (kcal/mol) |
| --- | --- |
| CO/C(Cc1ccc(F)cc1)=N/CC1CC1 | 0.0 |
| CO/C(Cc1ccc(F)cc1)=N\CC1CC1 | 3.9 |

**C13H10N4O (±0.8 kcal/mol)**

| isomer | ΔH relative to the lowest isomer listed (kcal/mol) |
| --- | --- |
| O=C(Nc1ccccn1)c1cnc2[nH]ccc2c1 | 0.0 |
| O=C(Nc1ncc2ccccc2n1)c1ccc[nH]1 | 1.1 |
| O=C(Nc1ccc2ccccc2c1)n1ccnn1 | 20.1 |
| c1ccc(COc2ncnc3cnccc23)nc1 | 23.0 |
| c1cc(COc2ccncn2)c2cnncc2c1 | 43.7 |
| O=C(Cn1ncnn1)c1cccc2ccccc12 | 45.6 |
| O[C@H](c1cnc2ccccc2c1)c1ccnnn1 | 60.6 |
| C#CC(=O)c1cc(CNc2ccccc2)nnn1 | 112.5 |

**C6H5F3S (±0.5 kcal/mol)**

| isomer | ΔH relative to the lowest isomer listed (kcal/mol) |
| --- | --- |
| Cc1cscc1C(F)(F)F | 0.0 |
| Cc1ccc(C(F)(F)F)s1 | 2.2 |
| FCc1ccc(C(F)F)s1 | 18.7 |
| CC#CCC(=S)C(F)(F)F | 55.5 |

**C10H18O3 (±0.6 kcal/mol)**

| isomer | ΔH relative to the lowest isomer listed (kcal/mol) |
| --- | --- |
| CC(=O)C[C@H](CC(C)C)OC(C)=O | 0.0 |
| CC(C)(C)[C@H](CC=O)CCC(=O)O | 3.0 |
| CC(C)(C)[C@H]1C(=O)OC[C@@H]1CCO | 6.3 |
| COCCC(=O)/C=C(\O)C(C)(C)C | 22.2 |
| COC(CC(C)=O)(OC)C1CCC1 | 48.8 |

**C10H10N2OS (±0.6 kcal/mol)**

| isomer | ΔH relative to the lowest isomer listed (kcal/mol) |
| --- | --- |
| CSc1cc2cccc(C(N)=O)c2[nH]1 | 0.0 |
| CC(=O)Nc1ccc2c(S)c[nH]c2c1 | 6.1 |
| CSc1ccc2nc(C(C)=O)[nH]c2c1 | 11.1 |
| OCCc1nccc(-c2cccs2)n1 | 24.8 |
| C(#C[C@H]1COCSC1)c1ncccn1 | 77.3 |